## Computed conformers (gas phase, atoms numbered as in the SMILES, hydrogens last, from a machine-learned potential, ±0.004 eV)

### S[C@H]1CCC[C@@H](c2ccccc2)N1

| conformer | shape | energy above the lowest (eV) |
| --- | --- | --- |
| 1 | H14-S1-C2-C3 -65°; C5-C6-C7-C8 -105°; S1 on C2 equatorial; C7 on C6 equatorial | 0.000 |
| 2 | H14-S1-C2-C3 84°; C5-C6-C7-C8 -103°; S1 on C2 equatorial; C7 on C6 equatorial | 0.068 |
| 3 | H14-S1-C2-C3 162°; C5-C6-C7-C8 -103°; S1 on C2 equatorial; C7 on C6 equatorial | 0.069 |
| 4 | H14-S1-C2-C3 -178°; C5-C6-C7-C8 -1°; S1 on C2 equatorial; C7 on C6 equatorial | 0.107 |
| 5 | H14-S1-C2-C3 -38°; C5-C6-C7-C8 -179°; S1 on C2 equatorial; C7 on C6 equatorial | 0.169 |

### c1ccc(C[C@H]2CCCCN2)cc1

| conformer | shape | energy above the lowest (eV) |
| --- | --- | --- |
| 1 | C3-C4-C5-C6 91°; C4-C5-C6-C7 -66°; C5 on C6 equatorial | 0.000 |
| 2 | C3-C4-C5-C6 -106°; C4-C5-C6-C7 64°; C5 on C6 equatorial | 0.015 |
| 3 | C3-C4-C5-C6 -68°; C4-C5-C6-C7 -47°; C5 on C6 equatorial | 0.034 |
| 4 | C3-C4-C5-C6 -96°; C4-C5-C6-C7 162°; C5 on C6 equatorial | 0.061 |
| 5 | C3-C4-C5-C6 -78°; C4-C5-C6-C7 178° | 0.237 |

### C#CCC1=NNCC1

| conformer | shape | energy above the lowest (eV) |
| --- | --- | --- |
| 1 | C2-C3-C4-N5 -128° | 0.000 |
| 2 | C2-C3-C4-N5 -121° | 0.013 |

### C=CCC1=NNCC1

| conformer | shape | energy above the lowest (eV) |
| --- | --- | --- |
| 1 | C1-C2-C3-C4 -116°; C2-C3-C4-N5 -119° | 0.000 |
| 2 | C1-C2-C3-C4 15°; C2-C3-C4-N5 -114° | 0.022 |
| 3 | C1-C2-C3-C4 19°; C2-C3-C4-N5 -103° | 0.024 |
| 4 | C1-C2-C3-C4 119°; C2-C3-C4-N5 -123° | 0.037 |
| 5 | C1-C2-C3-C4 118°; C2-C3-C4-N5 -118° | 0.040 |

### CC(=O)CC1=NNCC1

| conformer | shape | energy above the lowest (eV) |
| --- | --- | --- |
| 1 | C1-C2-C4-C5 84°; C2-C4-C5-N6 -102° | 0.000 |
| 2 | C1-C2-C4-C5 -79°; C2-C4-C5-N6 105° | 0.001 |
| 3 | C1-C2-C4-C5 175°; C2-C4-C5-N6 -117° | 0.002 |
| 4 | C1-C2-C4-C5 88°; C2-C4-C5-N6 -109° | 0.006 |
| 5 | C1-C2-C4-C5 57°; C2-C4-C5-N6 -117° | 0.030 |

### CC(=O)NC1=NNCC1

| conformer | shape | energy above the lowest (eV) |
| --- | --- | --- |
| 1 | C1-C2-N4-C5 179°; C2-N4-C5-N6 180° | 0.000 |
| 2 | C1-C2-N4-C5 3°; C2-N4-C5-N6 2° | 0.082 |
| 3 | C1-C2-N4-C5 -1°; C2-N4-C5-N6 -174° | 0.158 |
| 4 | C1-C2-N4-C5 -176°; C2-N4-C5-N6 -9° | 0.296 |